Conformers (calculated, gas phase, atoms numbered as in the SMILES, hydrogens last, ±0.1 kcal/mol)

**N=C(O)C[SiH3]**

| conformer | shape | ΔE (kcal/mol) |
| --- | --- | --- |
| 1 | N1-C2-O3-H7 0°; N1-C2-C4-Si5 -99° | 0.00 |
| 2 | N1-C2-O3-H7 180°; N1-C2-C4-Si5 0° | 2.86 |
| 3 | N1-C2-O3-H7 1°; N1-C2-C4-Si5 -98° | 3.11 |
| 4 | N1-C2-O3-H7 177°; N1-C2-C4-Si5 -108° | 3.83 |
| 5 | N1-C2-O3-H7 178°; N1-C2-C4-Si5 -106° | 6.51 |

12
N=C(O)C[SiH3] conformer 1, 0.00 kcal/mol
N -1.450 1.513 0.440
C -0.692 0.845 -0.327
O 0.011 1.491 -1.285
C -0.398 -0.618 -0.328
Si 1.235 -1.022 0.521
H -1.912 0.908 1.109
H -0.217 2.425 -1.194
H -0.343 -0.973 -1.357
H -1.199 -1.156 0.178
H 1.442 -2.482 0.469
H 2.350 -0.341 -0.158
H 1.173 -0.590 1.930

12
N=C(O)C[SiH3] conformer 2, 2.86 kcal/mol
N 0.609 -1.577 0.364
C 0.968 -0.364 0.381
O 2.211 0.012 0.796
C 0.039 0.724 -0.059
Si -1.630 0.030 -0.585
H 1.359 -2.182 0.693
H 2.290 0.967 0.734
H -0.097 1.442 0.754
H 0.489 1.276 -0.889
H -2.291 -0.650 0.539
H -2.460 1.188 -0.986
H -1.485 -0.865 -1.742

12
N=C(O)C[SiH3] conformer 3, 3.11 kcal/mol
N -1.885 0.119 0.775
C -0.626 -0.002 0.857
O 0.059 -0.896 1.627
C 0.310 0.833 0.055
Si 0.911 -0.057 -1.492
H -2.377 -0.547 1.367
H -0.573 -1.444 2.102
H -0.208 1.741 -0.248
H 1.176 1.100 0.661
H -0.233 -0.333 -2.379
H 1.877 0.811 -2.192
H 1.569 -1.326 -1.132

12
N=C(O)C[SiH3] conformer 4, 3.83 kcal/mol
N -2.097 -0.548 0.482
C -0.866 -0.374 0.710
O -0.137 -1.270 1.440
C -0.113 0.801 0.172
Si 1.065 0.341 -1.223
H -2.410 -1.417 0.910
H 0.783 -0.995 1.476
H -0.837 1.522 -0.202
H 0.457 1.280 0.972
H 0.326 -0.301 -2.322
H 1.742 1.558 -1.706
H 2.086 -0.597 -0.709

**N=C(O)Cc1ccc(C(F)(F)F)cc1**

| conformer | shape | ΔE (kcal/mol) |
| --- | --- | --- |
| 1 | N1-C2-O3-H16 0°; N1-C2-C4-C5 1°; C2-C4-C5-C6 -90°; C7-C8-C9-F10 152° | 0.00 |
| 2 | N1-C2-O3-H16 2°; N1-C2-C4-C5 -111°; C2-C4-C5-C6 -84°; C7-C8-C9-F10 4° | 1.37 |
| 3 | N1-C2-O3-H16 1°; N1-C2-C4-C5 -111°; C2-C4-C5-C6 58°; C7-C8-C9-F10 131° | 1.58 |
| 4 | N1-C2-O3-H16 -3°; N1-C2-C4-C5 104°; C2-C4-C5-C6 -79°; C7-C8-C9-F10 -152° | 3.75 |

**N=C(O)Cc1ccc(N)cc1**

| conformer | shape | ΔE (kcal/mol) |
| --- | --- | --- |
| 1 | N1-C2-O3-H13 0°; N1-C2-C4-C5 0°; C2-C4-C5-C6 -89°; C7-C8-N9-H18 27° | 0.00 |
| 2 | N1-C2-O3-H13 0°; N1-C2-C4-C5 0°; C2-C4-C5-C6 -89°; C7-C8-N9-H18 -157° | 0.04 |
| 3 | N1-C2-O3-H13 -2°; N1-C2-C4-C5 104°; C2-C4-C5-C6 74°; C7-C8-N9-H18 -27° | 1.98 |
| 4 | N1-C2-O3-H13 -169°; N1-C2-C4-C5 136°; C2-C4-C5-C6 -68°; C7-C8-N9-H18 158° | 3.33 |
| 5 | N1-C2-O3-H13 3°; N1-C2-C4-C5 -105°; C2-C4-C5-C6 -98°; C7-C8-N9-H18 -156° | 4.73 |